Conformers, computed (isolated molecules, atoms numbered as in the SMILES, hydrogens last, ±0.004 eV):

**NC(=O)[C@H]1NC(=O)[C@@H]1C1CC1**

conformer	shape	energy above the lowest (eV)
1	H12-N1-C2-O3 175°; N1-C2-C4-N5 -10°; C6-C8-C9-C10 45°	0.000
2	H12-N1-C2-O3 3°; N1-C2-C4-N5 -11°; C6-C8-C9-C10 172°	0.031
3	H12-N1-C2-O3 178°; N1-C2-C4-N5 -12°; C6-C8-C9-C10 -70°	0.032
4	H12-N1-C2-O3 1°; N1-C2-C4-N5 173°; C6-C8-C9-C10 39°	0.073

**CC(=O)NCOCOCBr**

conformer	shape	energy above the lowest (eV)
1	C1-C2-N4-C5 174°; C2-N4-C5-O6 -80°; N4-C5-O6-C7 167°; C5-O6-C7-O8 -66°; O6-C7-O8-C9 -58°	0.000
2	C1-C2-N4-C5 -179°; C2-N4-C5-O6 -100°; N4-C5-O6-C7 73°; C5-O6-C7-O8 68°; O6-C7-O8-C9 -148°	0.007
3	C1-C2-N4-C5 168°; C2-N4-C5-O6 -89°; N4-C5-O6-C7 76°; C5-O6-C7-O8 -83°; O6-C7-O8-C9 159°	0.022
4	C1-C2-N4-C5 -23°; C2-N4-C5-O6 -68°; N4-C5-O6-C7 -82°; C5-O6-C7-O8 67°; O6-C7-O8-C9 64°	0.054
5	C1-C2-N4-C5 -8°; C2-N4-C5-O6 -72°; N4-C5-O6-C7 -63°; C5-O6-C7-O8 -65°; O6-C7-O8-C9 -70°	0.132

**C=C[C@@H](C[C@@H](C=C)C(C)C)OC(F)(F)F**

conformer	shape	energy above the lowest (eV)
1	C1-C2-C3-C4 116°; C2-C3-C4-C5 -172°; C3-C4-C5-C6 71°; C4-C5-C6-C7 -121°; C4-C5-C8-C9 171°	0.000
2	C1-C2-C3-C4 5°; C2-C3-C4-C5 -172°; C3-C4-C5-C6 72°; C4-C5-C6-C7 -122°; C4-C5-C8-C9 172°	0.043
3	C1-C2-C3-C4 -117°; C2-C3-C4-C5 -59°; C3-C4-C5-C6 -178°; C4-C5-C6-C7 -118°; C4-C5-C8-C9 177°	0.077
4	C1-C2-C3-C4 116°; C2-C3-C4-C5 -175°; C3-C4-C5-C6 63°; C4-C5-C6-C7 28°; C4-C5-C8-C9 59°	0.082
5	C1-C2-C3-C4 -122°; C2-C3-C4-C5 -94°; C3-C4-C5-C6 58°; C4-C5-C6-C7 -116°; C4-C5-C8-C9 55°	0.122

**Cc1ccncc1C#CNc1nc(F)c(CCO)c(Br)n1**

conformer	shape	energy above the lowest (eV)
1	C9-N10-C11-N12 180°; C13-C15-C16-C17 -91°; C15-C16-C17-O18 56°; C16-C17-O18-H33 62°	0.000
2	C9-N10-C11-N12 180°; C13-C15-C16-C17 81°; C15-C16-C17-O18 55°; C16-C17-O18-H33 57°	0.008
3	C9-N10-C11-N12 -1°; C13-C15-C16-C17 96°; C15-C16-C17-O18 -61°; C16-C17-O18-H33 174°	0.014
4	C9-N10-C11-N12 -1°; C13-C15-C16-C17 -92°; C15-C16-C17-O18 55°; C16-C17-O18-H33 62°	0.016
5	C9-N10-C11-N12 0°; C13-C15-C16-C17 91°; C15-C16-C17-O18 -179°; C16-C17-O18-H33 -70°	0.028